Acidities, computed (isolated molecules, 298.15 K, from a machine-learned potential, ±0.6 kcal/mol):

**CS(=O)(=O)c1cccc2cc(S)[nH]c12**

ion formed                          atom  deprotonation enthalpy (kcal/mol)
CS(=O)(=O)c1cccc2cc([S-])[nH]c12    S     323.7
CS(=O)(=O)c1cccc2cc(S)[n-]c12       N     333.4
[CH2-]S(=O)(=O)c1cccc2cc(S)[nH]c12  C     358.2

**CCC1CCC(C(C)=O)C(N(C)C)C1**

ion formed                    atom  deprotonation enthalpy (kcal/mol)
[CH2-]C(=O)C1CCC(CC)CC1N(C)C  C     363.8
CCC1CC[C-](C(C)=O)C(N(C)C)C1  C     364.5

**CC(=O)OC=CO**

ion formed        atom  deprotonation enthalpy (kcal/mol)
CC(=O)OC=C[O-]    O     347.3
[CH2-]C(=O)OC=CO  C     357.6

**O=C(O)C(NCc1ccccc1)OC(F)(F)F**

ion formed                       atom  deprotonation enthalpy (kcal/mol)
O=C([O-])C(NCc1ccccc1)OC(F)(F)F  O     328.8
O=C(O)[C-](NCc1ccccc1)OC(F)(F)F  C     355.9

**CC(=O)CCc1cccc(S(C)(=O)=O)c1**

ion formed                         atom  deprotonation enthalpy (kcal/mol)
CC(=O)[CH-]Cc1cccc(S(C)(=O)=O)c1   C     352.1
[CH2-]C(=O)CCc1cccc(S(C)(=O)=O)c1  C     352.8
[CH2-]S(=O)(=O)c1cccc(CCC(C)=O)c1  C     361.1

**CC(=O)Nc1cc(C(C)=O)cc(C(F)(F)F)n1**

ion formed                              atom  deprotonation enthalpy (kcal/mol)
CC(=O)[N-]c1cc(C(C)=O)cc(C(F)(F)F)n1    N     337.3
[CH2-]C(=O)c1cc(NC(C)=O)nc(C(F)(F)F)c1  C     347.8
[CH2-]C(=O)Nc1cc(C(C)=O)cc(C(F)(F)F)n1  C     352.6

**N#Cc1ccc(CC(N=O)[N+](=O)[O-])cc1**

ion formed                           atom  deprotonation enthalpy (kcal/mol)
N#Cc1ccc(C[C-](N=O)[N+](=O)[O-])cc1  C     309.1

**OB(O)N1CCc2[nH]cnc21**

ion formed               atom  deprotonation enthalpy (kcal/mol)
OB(O)N1CCc2[n-]cnc21     N     341.1
[O-]B(O)N1CCc2[nH]cnc21  O     364.5